Conformers, computed (isolated molecules, atoms numbered as in the SMILES, hydrogens last, from a machine-learned potential, ±0.4 kJ/mol)

Cc1cnncc1C#C[C@H]1C[C@@H]2CC[C@H](S(N)(=O)=O)N[C@H]2CS1:

| conformer | shape | energy above the lowest (kJ/mol) |
| --- | --- | --- |
| 1 | C14-C15-S16-N17 70°; C15-S16-N17-H38 -123°; C9 on C10 axial; C13 on C12 equatorial; N20 on C21 equatorial; C11 on C12 equatorial; S16 on C15 axial; C22 on C21 equatorial | 0.00 |
| 2 | C14-C15-S16-N17 -53°; C15-S16-N17-H38 119°; C9 on C10 axial; C13 on C12 equatorial; N20 on C21 equatorial; C11 on C12 equatorial; S16 on C15 axial; C22 on C21 equatorial | 6.86 |
| 3 | C14-C15-S16-N17 -179°; C15-S16-N17-H38 -105° | 26.47 |
| 4 | C14-C15-S16-N17 68°; C15-S16-N17-H38 114° | 27.25 |
| 5 | C14-C15-S16-N17 -60°; C15-S16-N17-H38 135° | 27.38 |

Cc1cnncc1C#C[C@H]1C[C@@H]2CC[C@@H](S(N)(=O)=O)N[C@H]2CS1:

| conformer | shape | energy above the lowest (kJ/mol) |
| --- | --- | --- |
| 1 | C14-C15-S16-N17 56°; C15-S16-N17-H38 101°; C9 on C10 axial; C13 on C12 equatorial; N20 on C21 equatorial; C11 on C12 equatorial; S16 on C15 equatorial; C22 on C21 equatorial | 0.00 |
| 2 | C14-C15-S16-N17 -72°; C15-S16-N17-H38 122°; C9 on C10 axial; C13 on C12 equatorial; N20 on C21 equatorial; C11 on C12 equatorial; S16 on C15 equatorial; C22 on C21 equatorial | 6.56 |
| 3 | C14-C15-S16-N17 -71°; C15-S16-N17-H38 -111°; C9 on C10 axial; C13 on C12 equatorial; N20 on C21 equatorial; C11 on C12 equatorial; S16 on C15 equatorial; C22 on C21 equatorial | 6.61 |
| 4 | C14-C15-S16-N17 172°; C15-S16-N17-H38 116°; C9 on C10 axial; C13 on C12 equatorial; N20 on C21 equatorial; C11 on C12 equatorial; S16 on C15 equatorial; C22 on C21 equatorial | 6.76 |
| 5 | C14-C15-S16-N17 54°; C15-S16-N17-H38 -128° | 32.38 |

Cc1cnncc1C(=O)CCCO:

| conformer | shape | energy above the lowest (kJ/mol) |
| --- | --- | --- |
| 1 | C6-C7-C8-O9 -151°; C7-C8-C10-C11 161°; C8-C10-C11-C12 -78°; C10-C11-C12-O13 52°; C11-C12-O13-H25 50° | 0.00 |
| 2 | C6-C7-C8-O9 -169°; C7-C8-C10-C11 174°; C8-C10-C11-C12 -72°; C10-C11-C12-O13 -60°; C11-C12-O13-H25 178° | 2.00 |
| 3 | C6-C7-C8-O9 -143°; C7-C8-C10-C11 -140°; C8-C10-C11-C12 62°; C10-C11-C12-O13 54°; C11-C12-O13-H25 177° | 2.79 |
| 4 | C6-C7-C8-O9 169°; C7-C8-C10-C11 -176°; C8-C10-C11-C12 179°; C10-C11-C12-O13 -61°; C11-C12-O13-H25 -178° | 3.03 |
| 5 | C6-C7-C8-O9 175°; C7-C8-C10-C11 81°; C8-C10-C11-C12 -167°; C10-C11-C12-O13 63°; C11-C12-O13-H25 179° | 4.76 |

Cc1cnncc1C(=O)O:

| conformer | shape | energy above the lowest (kJ/mol) |
| --- | --- | --- |
| 1 | C6-C7-C8-O9 -179°; C7-C8-O10-H16 -180° | 0.00 |
| 2 | C6-C7-C8-O9 1°; C7-C8-O10-H16 180° | 4.66 |
| 3 | C6-C7-C8-O9 145°; C7-C8-O10-H16 -7° | 24.56 |
| 4 | C6-C7-C8-O9 -38°; C7-C8-O10-H16 -4° | 31.00 |

16
Cc1cnncc1C(=O)O conformer 1, 0.00 kJ/mol
C -0.822 1.648 -0.760
C -0.754 0.319 -0.074
C -1.931 -0.285 0.388
N -2.003 -1.455 1.009
N -0.886 -2.148 1.231
C 0.270 -1.639 0.821
C 0.403 -0.411 0.164
C 1.742 0.080 -0.253
O 1.954 1.129 -0.805
O 2.724 -0.787 0.057
H -0.242 2.393 -0.220
H -0.400 1.592 -1.760
H -1.857 1.976 -0.823
H -2.882 0.213 0.246
H 1.139 -2.245 1.028
H 3.545 -0.382 -0.248

16
Cc1cnncc1C(=O)O conformer 2, 4.66 kJ/mol
C -0.339 -0.309 -1.818
C -0.128 0.464 -0.552
C -0.193 1.865 -0.596
N -0.026 2.679 0.436
N 0.226 2.163 1.642
C 0.301 0.846 1.762
C 0.135 -0.060 0.707
C 0.264 -1.501 1.061
O 0.482 -1.896 2.176
O 0.119 -2.335 0.015
H -1.183 -0.990 -1.727
H 0.533 -0.912 -2.059
H -0.529 0.379 -2.639
H -0.394 2.362 -1.536
H 0.506 0.472 2.755
H 0.227 -3.225 0.374

16
Cc1cnncc1C(=O)O conformer 3, 24.56 kJ/mol
C -0.116 0.639 1.897
C -0.410 0.509 0.436
C -1.491 1.192 -0.134
N -1.834 1.155 -1.417
N -1.111 0.428 -2.265
C -0.080 -0.262 -1.790
C 0.317 -0.273 -0.451
C 1.506 -1.060 -0.002
O 2.241 -0.701 0.873
O 1.729 -2.223 -0.650
H 0.081 -0.330 2.349
H -0.955 1.108 2.406
H 0.777 1.242 2.051
H -2.128 1.808 0.487
H 0.472 -0.813 -2.543
H 1.002 -2.418 -1.248

16
Cc1cnncc1C(=O)O conformer 4, 31.00 kJ/mol
C -0.049 -1.547 -0.989
C 0.223 -0.123 -0.600
C 0.775 0.761 -1.538
N 1.068 2.033 -1.311
N 0.857 2.546 -0.095
C 0.357 1.762 0.848
C 0.001 0.422 0.653
C -0.549 -0.313 1.835
O -0.132 -0.154 2.945
O -1.572 -1.162 1.600
H -1.075 -1.671 -1.344
H 0.605 -1.839 -1.807
H 0.108 -2.232 -0.159
H 1.000 0.415 -2.539
H 0.226 2.216 1.821
H -1.842 -1.112 0.679

Cc1cnncc1C(N)=O:

| conformer | shape | energy above the lowest (kJ/mol) |
| --- | --- | --- |
| 1 | C6-C7-C8-N9 34°; C7-C8-N9-H16 15° | 0.00 |
| 2 | C6-C7-C8-N9 142°; C7-C8-N9-H16 -16° | 7.51 |

17
Cc1cnncc1C(N)=O conformer 1, 0.00 kJ/mol
C 0.395 0.960 -1.826
C 0.711 0.549 -0.422
C 1.834 1.068 0.231
N 2.215 0.766 1.467
N 1.498 -0.107 2.173
C 0.407 -0.627 1.622
C -0.048 -0.334 0.333
C -1.280 -0.982 -0.219
N -2.262 -1.227 0.689
O -1.376 -1.287 -1.391
H 1.005 1.815 -2.110
H 0.589 0.138 -2.512
H -0.656 1.216 -1.937
H 2.471 1.782 -0.276
H -0.116 -1.340 2.245
H -2.257 -0.792 1.592
H -3.128 -1.597 0.338

17
Cc1cnncc1C(N)=O conformer 2, 7.51 kJ/mol
C 0.466 1.365 1.164
C 0.715 0.410 0.033
C 1.999 0.324 -0.524
N 2.348 -0.463 -1.531
N 1.422 -1.235 -2.106
C 0.180 -1.187 -1.646
C -0.236 -0.400 -0.565
C -1.688 -0.482 -0.198
N -1.974 -0.454 1.133
O -2.545 -0.569 -1.053
H 0.524 0.860 2.130
H -0.515 1.827 1.090
H 1.224 2.145 1.162
H 2.799 0.939 -0.131
H -0.538 -1.809 -2.161
H -1.256 -0.620 1.812
H -2.925 -0.651 1.392

Cc1cnncc1/C=N/O:

| conformer | shape | energy above the lowest (kJ/mol) |
| --- | --- | --- |
| 1 | C6-C7-C8-N9 179°; C8-N9-O10-H17 180° | 0.00 |
| 2 | C6-C7-C8-N9 -1°; C8-N9-O10-H17 180° | 1.73 |

17
Cc1cnncc1/C=N/O conformer 1, 0.00 kJ/mol
C 0.169 1.810 0.411
C -0.468 0.732 -0.404
C -1.418 1.058 -1.377
N -2.053 0.196 -2.164
N -1.786 -1.104 -2.043
C -0.895 -1.487 -1.139
C -0.193 -0.628 -0.282
C 0.748 -1.246 0.646
N 1.457 -0.563 1.463
O 2.259 -1.413 2.222
H -0.010 1.649 1.473
H 1.249 1.808 0.278
H -0.227 2.781 0.123
H -1.688 2.095 -1.535
H -0.724 -2.555 -1.092
H 0.839 -2.330 0.632
H 2.741 -0.804 2.787

17
Cc1cnncc1/C=N/O conformer 2, 1.73 kJ/mol
C 1.768 1.107 0.178
C 1.066 -0.214 0.073
C 1.794 -1.409 0.086
N 1.270 -2.624 -0.001
N -0.057 -2.751 -0.110
C -0.808 -1.661 -0.126
C -0.309 -0.352 -0.036
C -1.197 0.810 -0.058
N -2.460 0.648 -0.174
O -3.110 1.876 -0.169
H 2.843 0.958 0.248
H 1.569 1.731 -0.693
H 1.445 1.657 1.061
H 2.873 -1.385 0.171
H -1.871 -1.830 -0.215
H -0.783 1.810 0.026
H -4.033 1.629 -0.261